# Tautomers, calculated (isolated molecules, 298.15 K, from a machine-learned potential, ±0.4 kcal/mol)

tautomer A	tautomer B	ΔH (A to B) (kcal/mol)	ΔG (A to B) (kcal/mol)
CC=C(S)CN(C)C	CCC(=S)CN(C)C	2.6	2.8
CCC(S)=CN(C)C	CCC(=S)CN(C)C	1.9	2.2